Calculated electron affinities of radicals (isolated molecules, 298.15 K, from a machine-learned potential, ±2 kJ/mol):

radical: anion | electron affinity (kJ/mol)
CS(=O)(=O)O[CH]C#N: CS(=O)(=O)O[CH-]C#N | 202.0
CS(=O)(=O)O[CH]C(N)=O: CS(=O)(=O)O[CH-]C(N)=O | 213.7
[CH2]S(=O)(=O)OCCOC: [CH2-]S(=O)(=O)OCCOC | 228.3
[CH2]S(=O)(=O)OCC1CC1: [CH2-]S(=O)(=O)OCC1CC1 | 230.2
[CH2]S(=O)(=O)OCC1CCC1: [CH2-]S(=O)(=O)OCC1CCC1 | 235.6
[CH2]S(=O)(=O)OCOC: [CH2-]S(=O)(=O)OCOC | 240.2
[CH2]S(=O)(=O)OCCCO: [CH2-]S(=O)(=O)OCCCO | 258.2
CS(=O)(=O)OCCC[O]: CS(=O)(=O)OCCC[O-] | 266.5
[CH2]S(=O)(=O)OCB(O)O: [CH2-]S(=O)(=O)OCB(O)O | 267.6
CS(=O)(=O)[CH]OS(C)(=O)=O: CS(=O)(=O)[CH-]OS(C)(=O)=O | 268.3
[CH2]S(=O)(=O)OCC(F)F: [CH2-]S(=O)(=O)OCC(F)F | 271.1
[CH2]S(=O)(=O)OCC(F)(F)F: [CH2-]S(=O)(=O)OCC(F)(F)F | 275.0
[CH2]S(=O)(=O)OCCC#N: [CH2-]S(=O)(=O)OCCC#N | 278.3
[CH2]S(=O)(=O)COS(C)(=O)=O: [CH2-]S(=O)(=O)COS(C)(=O)=O | 282.3
[CH2]S(=O)(=O)OCC(N)=O: [CH2-]S(=O)(=O)OCC(N)=O | 283.2
[CH2]S(=O)(=O)OCC#N: [CH2-]S(=O)(=O)OCC#N | 292.9
[CH2]S(=O)(=O)OCS(C)(=O)=O: [CH2-]S(=O)(=O)OCS(C)(=O)=O | 295.3
CS(=O)(=O)OCC([NH])=O: CS(=O)(=O)OCC([NH-])=O | 350.6
CS(=O)(=O)OCB([O])O: CS(=O)(=O)OCB([O-])O | 375.6